**Computed tautomers (isolated molecules, 298.15 K, ±2 kJ/mol)**

tautomer A	tautomer B	ΔH (A to B) (kJ/mol)	ΔG (A to B) (kJ/mol)	B at equilibrium (%)
C=C(O)Oc1cccc([N+](=O)[O-])c1	CC(=O)Oc1cccc([N+](=O)[O-])c1	-104	-106	>99